Calculated forces (±0.00018 hartree/bohr), one bond to hydrogen stretched or pressed. Atoms in the order of the SMILES, hydrogens last

| molecule | bond | relaxed length (bohr) | length (bohr) | force on H, away from its neighbour (hartree/bohr) | energy above the relaxed shape (hartree) |
| --- | --- | --- | --- | --- | --- |
| C=C[C@H](S/C=C\C=O)[Si](C)(C)C | C12–H27 | 2.061 | 2.680 | -0.0872 | 0.0365 |